Geometry, calculated (gas phase, Å, at the energy minimum):

41
C13H21N3OS2Si
C -3.2776 -2.4824 0.5299
C 4.5984 -0.1563 -0.1365
C 1.8959 -2.2106 1.1164
H 2.3903 -2.6142 2.0041
H -2.9489 -3.2073 1.2771
C 0.4240 -1.9423 1.4005
H -3.8206 0.1760 -0.7954
H 1.2152 1.1268 -1.8060
C 0.3030 1.7036 -1.8538
Si -2.1296 -1.0118 0.4993
H -0.4013 -2.4315 -0.5365
S -2.2919 1.9038 -0.6931
C -2.7294 0.1545 -0.8779
H 0.1494 -0.7734 -0.3878
C 2.6845 -1.0043 0.6930
H 1.1492 3.2778 -0.5205
H -0.0037 -2.8366 1.8589
N 2.1302 0.1968 0.8473
C -0.3706 -1.5743 0.1433
H -3.3003 -2.9806 -0.4394
H -0.2358 1.6670 -2.7900
H -1.4966 0.7108 2.1806
H -1.2384 3.9183 -2.4202
C -2.2188 -0.1041 2.1265
H -4.2962 -2.1854 0.7843
N 2.8242 1.2828 0.4957
C 0.2854 3.0240 -1.1169
H 0.3494 -1.1435 2.1382
H -1.1395 -0.8149 -2.3722
H 2.0137 -2.9662 0.3373
N 3.9171 -1.2339 0.1974
S -2.4438 -0.5615 -2.5286
H -0.1028 1.4014 0.2873
H -3.2110 0.3274 2.2664
H -2.0279 -0.7850 2.9578
H 4.5804 2.0156 -0.2578
O 0.0222 5.3067 -1.6864
C -0.5188 1.8367 -0.6125
H 5.5945 -0.2938 -0.5371
C -0.3690 4.1668 -1.7881
C 4.0456 1.1175 0.0153
SMILES: C[Si](C)(CCCc1nccnn1)[C@H](S)S[C@H]1C[C@H]1C=O

41
C13H21N3OS2Si
C -2.8308 2.6618 0.2260
C 3.5918 -0.0901 -0.4099
H 3.2696 -1.0546 -0.7711
H -1.5085 0.9498 -3.1683
H -2.5717 2.6369 1.2857
N -0.9849 -3.6863 -0.0505
H 4.6454 0.1374 -0.4746
H -1.4288 -2.1393 2.6749
C 2.8806 0.4021 0.8308
H 2.1395 -4.3316 -1.0662
C 3.6693 1.1838 1.8034
H -3.8838 2.3887 0.1356
H -2.6100 -2.4900 1.4032
C 1.3206 -3.8834 -0.5227
H -0.2514 4.2234 0.1105
Si -1.7744 1.4889 -0.7706
C -1.6746 -0.5358 1.2527
H -3.1616 1.4542 -2.8096
H -2.3843 -0.0282 1.9087
H -3.0763 -0.5755 -0.3958
H 0.2744 1.7594 0.6320
C -0.5976 -2.7471 0.8277
C -2.1111 1.6537 -2.5928
C -0.0038 -4.2579 -0.7292
H 3.3467 1.1113 2.8558
N 1.6434 -2.9456 0.3597
H -0.2697 -5.0210 -1.4490
N 0.6655 -2.3676 1.0490
O 4.6132 1.8800 1.4991
H -2.7234 3.6877 -0.1266
H 2.0874 -0.2233 1.2172
H 3.1023 2.0374 -0.6350
C 0.0446 1.9073 -0.4255
S 1.1146 0.8015 -1.3571
H -1.4251 -0.9120 -0.8623
C 2.6575 1.0575 -0.5268
H -1.8758 2.6600 -2.9392
S 0.4554 3.6376 -0.8665
H -0.6870 -0.1267 1.4758
C -1.6485 -2.0242 1.6126
C -2.0384 -0.2803 -0.2113
SMILES: C[Si](C)(CCCc1nccnn1)[C@H](S)S[C@@H]1C[C@H]1C=O

20
C6H8F6
F -3.7294 1.8225 0.9165
F 3.7284 -1.8237 -0.9255
H -0.1520 0.1632 1.5104
H 1.2777 -1.9846 -0.1842
H 0.1495 -0.1784 -1.5089
H 2.1112 -0.7582 0.7664
C -2.7731 0.9357 1.2158
H -2.1037 0.7723 -0.7663
C -1.6586 0.9686 0.2088
H -0.9809 -1.0416 0.5408
H -1.2675 1.9858 0.1997
F -2.3399 1.2239 2.4508
F 2.3323 -1.2185 -2.4508
C 1.6631 -0.9655 -0.2050
F -3.3571 -0.2690 1.2773
C -0.5583 -0.0357 0.5173
C 0.5557 0.0297 -0.5177
H 0.9712 1.0382 -0.5487
F 3.3587 0.2694 -1.2792
C 2.7726 -0.9341 -1.2175
SMILES: FC(F)(F)CCCCC(F)(F)F

17
C6H8O3
O -0.3420 0.1108 2.7675
C 1.1137 0.0256 -0.0185
C -0.1294 -0.9695 2.0046
C -0.0625 0.8723 -0.4211
O 1.8090 0.3502 1.1968
H 1.7814 -0.2490 -0.8273
C -0.9743 0.0938 -1.3231
H -0.7092 1.2489 -3.0647
H -0.6007 1.1965 0.4705
O -0.8517 -1.9250 2.0105
H -1.4648 -0.7670 -0.8819
H 1.6870 -1.7866 1.1097
H -1.8496 -0.1973 -3.2157
H 0.3015 1.7638 -0.9330
H 0.3899 0.7235 2.5977
C 1.0884 -0.8860 1.1305
C -1.1867 0.3949 -2.6024
SMILES: C=CC[C@H]1O[C@H]1C(=O)O

17
C6H8O3
H -0.0500 0.3213 1.2009
C -0.6029 1.5857 -1.2488
H 0.6096 3.2966 -1.0442
O 1.5884 -2.7624 2.1186
H 0.5515 -0.1379 -1.7754
C 0.0664 -0.2411 0.2798
H 1.4029 1.0347 -0.7641
O -0.9528 -1.2372 0.0921
H -1.5971 1.2112 -1.4637
C -0.3738 2.8972 -1.2547
H 0.9147 -2.1631 -0.4046
H -1.2430 -1.8280 1.9896
H -1.1602 3.6033 -1.4758
C 0.5569 -2.2737 1.7567
C 0.3799 -1.6690 0.3951
C 0.4389 0.5539 -0.9385
O -0.5294 -2.1917 2.5370
SMILES: C=CC[C@H]1O[C@@H]1C(=O)O